Conformers, calculated (gas phase, atoms numbered as in the SMILES, hydrogens last, ±0.1 kcal/mol)

NC(=O)C[C@H](N)[C@H]1CO1

conformer: shape | relative energy (kcal/mol)
1: H10-N1-C2-O3 -162°; N1-C2-C4-C5 -58°; C2-C4-C5-N6 68°; C4-C5-N6-H15 75°; C4-C5-C7-C8 95°; hydrogen bond N1-H···N6 2.11 Å | 0.00
2: H10-N1-C2-O3 -180°; N1-C2-C4-C5 35°; C2-C4-C5-N6 -71°; C4-C5-N6-H15 -175°; C4-C5-C7-C8 95°; hydrogen bond N1-H···N6 2.07 Å | 0.18
3: H10-N1-C2-O3 7°; N1-C2-C4-C5 175°; C2-C4-C5-N6 -65°; C4-C5-N6-H15 71°; C4-C5-C7-C8 91° | 0.62
4: H10-N1-C2-O3 178°; N1-C2-C4-C5 -178°; C2-C4-C5-N6 -66°; C4-C5-N6-H15 -178°; C4-C5-C7-C8 -141°; hydrogen bond N6-H···O3 2.25 Å | 0.82
5: H10-N1-C2-O3 -173°; N1-C2-C4-C5 29°; C2-C4-C5-N6 -69°; C4-C5-N6-H15 -179°; C4-C5-C7-C8 -143°; hydrogen bond N1-H···N6 2.07 Å | 1.17

NC(=O)C[C@H](N)[C@@H]1CO1

1: H10-N1-C2-O3 0°; N1-C2-C4-C5 36°; C2-C4-C5-N6 -70°; C4-C5-N6-H15 -63°; C4-C5-C7-C8 -101°; hydrogen bond N1-H···N6 2.06 Å | 0.00
2: H10-N1-C2-O3 -6°; N1-C2-C4-C5 -48°; C2-C4-C5-N6 68°; C4-C5-N6-H15 68°; C4-C5-C7-C8 -98°; hydrogen bond N1-H···N6 2.07 Å | 0.24
3: H10-N1-C2-O3 3°; N1-C2-C4-C5 46°; C2-C4-C5-N6 -71°; C4-C5-N6-H15 -75°; C4-C5-C7-C8 148°; hydrogen bond N1-H···N6 2.07 Å | 0.40
4: H10-N1-C2-O3 -5°; N1-C2-C4-C5 165°; C2-C4-C5-N6 -61°; C4-C5-N6-H15 60°; C4-C5-C7-C8 149° | 1.07
5: H10-N1-C2-O3 172°; N1-C2-C4-C5 175°; C2-C4-C5-N6 -65°; C4-C5-N6-H15 -174°; C4-C5-C7-C8 -97° | 1.11

NC(=O)CC(N)N

1: H8-N1-C2-O3 173°; N1-C2-C4-C5 47°; C2-C4-C5-N6 -72°; C4-C5-N6-H13 171°; C4-C5-N7-H15 -56°; hydrogen bond N1-H···N6 2.08 Å | 0.00
2: H8-N1-C2-O3 3°; N1-C2-C4-C5 47°; C2-C4-C5-N6 -72°; C4-C5-N6-H13 -67°; C4-C5-N7-H15 -54°; hydrogen bond N1-H···N6 2.08 Å | 0.08
3: H8-N1-C2-O3 -175°; N1-C2-C4-C5 -178°; C2-C4-C5-N6 64°; C4-C5-N6-H13 173°; C4-C5-N7-H15 -174°; hydrogen bond N6-H···O3 2.30 Å; hydrogen bond N7-H···O3 2.29 Å | 0.09
4: H8-N1-C2-O3 4°; N1-C2-C4-C5 -175°; C2-C4-C5-N6 -65°; C4-C5-N6-H13 64°; C4-C5-N7-H15 -169°; hydrogen bond N6-H···O3 2.21 Å | 0.73
5: H8-N1-C2-O3 -4°; N1-C2-C4-C5 30°; C2-C4-C5-N6 164°; C4-C5-N6-H13 179°; C4-C5-N7-H15 178°; hydrogen bond N1-H···N7 2.05 Å | 0.76

NC(=O)C[C@H](N)Oc1ccccc1

1: H14-N1-C2-O3 -175°; N1-C2-C4-C5 33°; C2-C4-C5-N6 -71°; C4-C5-N6-H19 -179°; C4-C5-O7-C8 -169°; hydrogen bond N1-H···N6 2.10 Å | 0.00
2: H14-N1-C2-O3 5°; N1-C2-C4-C5 -39°; C2-C4-C5-N6 -166°; C4-C5-N6-H19 -56°; C4-C5-O7-C8 -170° | 0.84
3: H14-N1-C2-O3 -166°; N1-C2-C4-C5 -138°; C2-C4-C5-N6 -173°; C4-C5-N6-H19 -65°; C4-C5-O7-C8 -153° | 1.06
4: H14-N1-C2-O3 -168°; N1-C2-C4-C5 35°; C2-C4-C5-N6 53°; C4-C5-N6-H19 -60°; C4-C5-O7-C8 -82° | 1.36
5: H14-N1-C2-O3 -161°; N1-C2-C4-C5 -95°; C2-C4-C5-N6 -176°; C4-C5-N6-H19 -61°; C4-C5-O7-C8 -111° | 1.82

NC(=O)C[C@H](N)[N+](=O)[O-]

1: H10-N1-C2-O3 6°; N1-C2-C4-C5 158°; C2-C4-C5-N6 68°; C4-C5-N6-H15 -179°; C4-C5-N7-O8 -33°; hydrogen bond N6-H···O3 2.15 Å | 0.00
2: H10-N1-C2-O3 -174°; N1-C2-C4-C5 34°; C2-C4-C5-N6 -72°; C4-C5-N6-H15 -64°; C4-C5-N7-O8 97°; hydrogen bond N1-H···N6 2.13 Å | 0.97
3: H10-N1-C2-O3 -162°; N1-C2-C4-C5 -149°; C2-C4-C5-N6 -174°; C4-C5-N6-H15 -59°; C4-C5-N7-O8 10° | 1.71
4: H10-N1-C2-O3 3°; N1-C2-C4-C5 -81°; C2-C4-C5-N6 59°; C4-C5-N6-H15 173°; C4-C5-N7-O8 -73° | 3.46
5: H10-N1-C2-O3 -2°; N1-C2-C4-C5 179°; C2-C4-C5-N6 -67°; C4-C5-N6-H15 67°; C4-C5-N7-O8 -90° | 3.88

NC(=O)C[C@H](N)c1ccc(Cl)cc1

1: H14-N1-C2-O3 175°; N1-C2-C4-C5 172°; C2-C4-C5-N6 -63°; C4-C5-N6-H19 68°; C4-C5-C7-C8 81°; hydrogen bond N6-H···O3 2.29 Å | 0.00
2: H14-N1-C2-O3 179°; N1-C2-C4-C5 178°; C2-C4-C5-N6 -65°; C4-C5-N6-H19 -176°; C4-C5-C7-C8 -96°; hydrogen bond N6-H···O3 2.26 Å | 0.01
3: H14-N1-C2-O3 0°; N1-C2-C4-C5 37°; C2-C4-C5-N6 -70°; C4-C5-N6-H19 -67°; C4-C5-C7-C8 -117°; hydrogen bond N1-H···N6 2.05 Å | 0.75
4: H14-N1-C2-O3 -10°; N1-C2-C4-C5 -53°; C2-C4-C5-N6 70°; C4-C5-N6-H19 65°; C4-C5-C7-C8 -76°; hydrogen bond N1-H···N6 2.11 Å | 1.03
5: H14-N1-C2-O3 170°; N1-C2-C4-C5 125°; C2-C4-C5-N6 71°; C4-C5-N6-H19 -171°; C4-C5-C7-C8 -85°; hydrogen bond N6-H···O3 2.15 Å | 1.12